## Reaction enthalpies from bond strengths, calculated (gas phase, 298.15 K, bond dissociation enthalpies in kJ/mol, ±1.8 kJ/mol)

C=CC(N)=O + OO (hydrogen peroxide) → C=CO (vinyl alcohol) + NC(=O)O
Broken: C-C in C=CC(N)=O 412.0, O-O in OO (hydrogen peroxide) 209.5
Formed: C-O in C=CO (vinyl alcohol) 458.8, C-O in NC(=O)O 457.1
ΔH = 621.5 - 915.9 = -294.4 kJ/mol